Conformers (calculated, gas phase, atoms numbered as in the SMILES, hydrogens last, ±0.1 kcal/mol)

NC(O)(O)COC(F)(F)F:

conformer: shape, relative energy (kcal/mol)
1: H11-N1-C2-O3 -67°; N1-C2-O3-H13 -29°; N1-C2-O4-H14 58°; N1-C2-C5-O6 -50°; C2-C5-O6-C7 -174°, 0.00
2: H11-N1-C2-O3 -75°; N1-C2-O3-H13 -42°; N1-C2-O4-H14 170°; N1-C2-C5-O6 57°; C2-C5-O6-C7 177°, 1.01
3: H11-N1-C2-O3 40°; N1-C2-O3-H13 -153°; N1-C2-O4-H14 -25°; N1-C2-C5-O6 -58°; C2-C5-O6-C7 -176°, 1.05
4: H11-N1-C2-O3 94°; N1-C2-O3-H13 165°; N1-C2-O4-H14 -169°; N1-C2-C5-O6 -179°; C2-C5-O6-C7 179°, 1.24
5: H11-N1-C2-O3 -69°; N1-C2-O3-H13 -26°; N1-C2-O4-H14 63°; N1-C2-C5-O6 -41°; C2-C5-O6-C7 -81°, 1.73

NC(O)(O)C[SiH3]:

1: H7-N1-C2-O3 178°; N1-C2-O3-H9 41°; N1-C2-O4-H10 -43°; N1-C2-C5-Si6 -72°, 0.00
2: H7-N1-C2-O3 60°; N1-C2-O3-H9 43°; N1-C2-O4-H10 -43°; N1-C2-C5-Si6 -180°, 0.26
3: H7-N1-C2-O3 -162°; N1-C2-O3-H9 44°; N1-C2-O4-H10 -175°; N1-C2-C5-Si6 171°, 0.35
4: H7-N1-C2-O3 166°; N1-C2-O3-H9 178°; N1-C2-O4-H10 -45°; N1-C2-C5-Si6 -69°, 0.51
5: H7-N1-C2-O3 -163°; N1-C2-O3-H9 42°; N1-C2-O4-H10 -170°; N1-C2-C5-Si6 -72°, 0.87

N[C@@](O)(S)CF:

1: H7-N1-C2-O3 -48°; N1-C2-O3-H9 -74°; N1-C2-S4-H10 -160°; N1-C2-C5-F6 67°, 0.00
2: H7-N1-C2-O3 -80°; N1-C2-O3-H9 -24°; N1-C2-S4-H10 69°; N1-C2-C5-F6 -62°, 0.51
3: H7-N1-C2-O3 163°; N1-C2-O3-H9 -31°; N1-C2-S4-H10 -164°; N1-C2-C5-F6 -57°, 1.28
4: H7-N1-C2-O3 85°; N1-C2-O3-H9 32°; N1-C2-S4-H10 60°; N1-C2-C5-F6 48°, 1.62
5: H7-N1-C2-O3 -167°; N1-C2-O3-H9 34°; N1-C2-S4-H10 -62°; N1-C2-C5-F6 47°, 1.66